# Bond lengths and angles, calculated (gas phase, atoms numbered as in the SMILES, hydrogens last)

## NC(=O)c1cncc2c(O)c(CCCc3nnno3)cnc12

bond: length (Å)
N1-C2: 1.348
C2=O3: 1.221
C2-C4: 1.509
C4:C5: 1.377
C5:N6: 1.356
N6:C7: 1.313
C7:C8: 1.414
C8:C9: 1.420
C9-O10: 1.339
C9:C11: 1.383
C11-C12: 1.500
C12-C13: 1.536
C13-C14: 1.525
C14-C15: 1.486
C15:N16: 1.300
N16:N17: 1.377
N17:N18: 1.243
N18:O19: 1.432
C11:C20: 1.407
C20:N21: 1.315
N21:C22: 1.363
C22:C4: 1.425
C22:C8: 1.413
O19:C15: 1.320
N1-H23: 1.010
N1-H24: 1.003
C5-H25: 1.080
C7-H26: 1.082
O10-H27: 0.974
C12-H28: 1.091
C12-H29: 1.092
C13-H30: 1.089
C13-H31: 1.091
C14-H32: 1.090
C14-H33: 1.092
C20-H34: 1.086

angle: value (degrees)
N1-C2-O3: 122.9
N1-C2-C4: 116.7
O3-C2-C4: 120.4
C2-C4-C5: 115.5
C2-C4-C22: 126.6
C5-C4-C22: 117.9
C4-C5-N6: 125.4
C5-N6-C7: 117.0
N6-C7-C8: 123.5
C7-C8-C9: 121.7
C7-C8-C22: 119.3
C9-C8-C22: 119.0
C8-C9-O10: 116.5
C8-C9-C11: 118.9

## NNc1ccc(Cl)cc1

bond: length (Å)
N1-N2: 1.408
N2-C3: 1.396
C3:C4: 1.394
C4:C5: 1.393
C5:C6: 1.384
C6-Cl7: 1.733
C6:C8: 1.391
C8:C9: 1.384
C9:C3: 1.401
N1-H10: 1.016
N1-H11: 1.010
N2-H12: 1.006
C4-H13: 1.080
C5-H14: 1.080
C8-H15: 1.080
C9-H16: 1.082

angle: value (degrees)
N1-N2-C3: 119.8
N2-C3-C4: 122.2
N2-C3-C9: 118.9
C4-C3-C9: 118.8
C3-C4-C5: 120.4
C4-C5-C6: 119.9
C5-C6-Cl7: 120.0
C5-C6-C8: 120.4
Cl7-C6-C8: 119.6
C6-C8-C9: 119.6
C8-C9-C3: 120.8

## Nc1ccc(C(=O)COc2ccccc2)cc1

bond: length (Å)
N1-C2: 1.385
C2:C3: 1.401
C3:C4: 1.380
C4:C5: 1.399
C5-C6: 1.476
C6=O7: 1.218
C6-C8: 1.529
C8-O9: 1.413
O9-C10: 1.367
C10:C11: 1.395
C11:C12: 1.385
C12:C13: 1.394
C13:C14: 1.386
C14:C15: 1.395
C5:C16: 1.398
C16:C17: 1.385
C17:C2: 1.398
C15:C10: 1.391
N1-H18: 1.005
N1-H19: 1.005
C3-H20: 1.082
C4-H21: 1.081
C8-H22: 1.090
C8-H23: 1.090
C11-H24: 1.081
C12-H25: 1.081
C13-H26: 1.080
C14-H27: 1.081
C15-H28: 1.079
C16-H29: 1.080
C17-H30: 1.082

angle: value (degrees)
N1-C2-C3: 120.4
N1-C2-C17: 120.6
C3-C2-C17: 119.0
C2-C3-C4: 120.3
C3-C4-C5: 121.0
C4-C5-C6: 118.1
C4-C5-C16: 118.6
C6-C5-C16: 123.3
C5-C6-O7: 122.0
C5-C6-C8: 120.3
O7-C6-C8: 117.7
C6-C8-O9: 115.7
C8-O9-C10: 117.2
O9-C10-C11: 115.3

## C#CC[C@@H](C=C)C[C@H](C=C)C1CC1

bond: length (Å)
C1#C2: 1.206
C2-C3: 1.461
C3-C4: 1.539
C4-C5: 1.498
C5=C6: 1.332
C4-C7: 1.529
C7-C8: 1.532
C8-C9: 1.500
C9=C10: 1.332
C8-C11: 1.519
C11-C12: 1.499
C12-C13: 1.507
C13-C11: 1.503
C1-H14: 1.061
C3-H15: 1.091
C3-H16: 1.093
C4-H17: 1.093
C5-H18: 1.087
C6-H19: 1.082
C6-H20: 1.081
C7-H21: 1.093
C7-H22: 1.095
C8-H23: 1.094
C9-H24: 1.086
C10-H25: 1.081
C10-H26: 1.083
C11-H27: 1.083
C12-H28: 1.080
C12-H29: 1.079
C13-H30: 1.079
C13-H31: 1.080

angle: value (degrees)
C1-C2-C3: 178.3
C2-C3-C4: 112.7
C3-C4-C5: 109.4
C3-C4-C7: 110.7
C5-C4-C7: 111.1
C4-C5-C6: 124.7
C4-C7-C8: 114.0
C7-C8-C9: 110.2
C7-C8-C11: 109.3
C9-C8-C11: 113.1
C8-C9-C10: 124.5
C8-C11-C12: 122.0
C8-C11-C13: 122.0
C12-C11-C13: 60.3